**Electron affinities of radicals, computed (gas phase, 298.15 K, ±2 kJ/mol)**

{"radical": "[S]c1cocc1Cl", "anion": "[S-]c1cocc1Cl", "electron_affinity_kj_per_mol": 232}
{"radical": "[C]#CC1CCN(N)CC1", "anion": "[C-]#CC1CCN(N)CC1", "electron_affinity_kj_per_mol": 294}
{"radical": "C#CC1CCN([NH])CC1", "anion": "C#CC1CCN([NH-])CC1", "electron_affinity_kj_per_mol": 30}